Effects of one substituent, computed (gas phase, 298.15 K, ±3 kJ/mol)

**Bond dissociation enthalpy**

substituent	molecule	product	bond dissociation enthalpy (kJ/mol)
amino	NCOC(=O)C(N)CO	[NH]C(CO)C(=O)OCN + [H]	426
methyl	CCOC(=O)C(N)CO	CCOC(=O)C([NH])CO + [H]	428
methylthio	CSCOC(=O)C(N)CO	CSCOC(=O)C([NH])CO + [H]	428
chloro	NC(CO)C(=O)OCCl	[NH]C(CO)C(=O)OCCl + [H]	429
nitro	NC(CO)C(=O)OC[N+](=O)[O-]	[NH]C(CO)C(=O)OC[N+](=O)[O-] + [H]	430

**Exchange of bromine for chlorine with Cl**

substituent	molecule	product	reaction enthalpy (kJ/mol)
fluoro	O=[N+]([O-])CC(F)Br	O=[N+]([O-])CC(F)Cl + Br	3
hydroxy	O=[N+]([O-])CC(O)Br	O=[N+]([O-])CC(O)Cl + Br	6
acetoxy	CC(=O)OC(Br)C[N+](=O)[O-]	CC(=O)OC(Cl)C[N+](=O)[O-] + Br	6
H	O=[N+]([O-])CCBr	O=[N+]([O-])CCCl + Br	9
2-thienyl	O=[N+]([O-])CC(Br)c1cccs1	O=[N+]([O-])CC(Cl)c1cccs1 + Br	10

**Hydrolysis of the C(=O)-N bond with O**

substituent	molecule	product	reaction enthalpy (kJ/mol)
chloro	O=C(O)CC(=O)Nc1cccc(Cl)c1	Nc1cccc(Cl)c1 + O=C(O)CC(=O)O	20
formyl	O=Cc1cccc(NC(=O)CC(=O)O)c1	Nc1cccc(C=O)c1 + O=C(O)CC(=O)O	21
cyclopropyl	O=C(O)CC(=O)Nc1cccc(C2CC2)c1	Nc1cccc(C2CC2)c1 + O=C(O)CC(=O)O	23
aminomethyl	NCc1cccc(NC(=O)CC(=O)O)c1	NCc1cccc(N)c1 + O=C(O)CC(=O)O	23
methyl	Cc1cccc(NC(=O)CC(=O)O)c1	Cc1cccc(N)c1 + O=C(O)CC(=O)O	23